# Car cut from calcium oxide, Ca25O25, computed

Root-mean-square spreads of the atoms along three axes (Å): as cut 5.0 × 3.2 × 2.1, relaxed 3.5 × 2.5 × 2.0

Energy released: 41.6 eV, ±2%

---

# Skateboard cut from gold, Au64

Root-mean-square spreads of the atoms along three axes (Å): as cut 4.3 × 4.0 × 2.0, relaxed 3.6 × 2.7 × 2.2

Energy released: 26.8 eV, error not measured

---

# Skateboard cut from table salt, Na31Cl31, heated, 1.5 ps at each temperature

temperature (K)  bonds left from before heating  pieces  outcome
300              99%                             1       holds its shape
700              90%                             1       bends but holds
1100             82%                             1       rearranges
1600             52%                             1       loses its order
2200             35%                             1       loses its order

---

# Snowman cut from silver, Ag48

Root-mean-square spreads of the atoms along three axes (Å): as cut 4.9 × 2.1 × 2.0, relaxed 3.1 × 2.3 × 2.2

Energy released: 9.4 eV, error not measured